Computed conformers (gas phase, atoms numbered as in the SMILES, hydrogens last, ±0.4 kJ/mol)

NC(=O)[C@H]1CC[C@H](C=O)[C@H]1Cl

| conformer | shape | energy above the lowest (kJ/mol) |
| --- | --- | --- |
| 1 | H12-N1-C2-O3 -163°; N1-C2-C4-C5 145°; C6-C7-C8-O9 -106° | 0.0 |
| 2 | H12-N1-C2-O3 -172°; N1-C2-C4-C5 174°; C6-C7-C8-O9 -117° | 2.6 |
| 3 | H12-N1-C2-O3 7°; N1-C2-C4-C5 7°; C6-C7-C8-O9 -1° | 4.9 |

NC(=O)[C@H]1CC[C@H](C=O)[C@@H]1Cl

| conformer | shape | energy above the lowest (kJ/mol) |
| --- | --- | --- |
| 1 | H12-N1-C2-O3 -170°; N1-C2-C4-C5 121°; C6-C7-C8-O9 -13° | 0.0 |
| 2 | H12-N1-C2-O3 2°; N1-C2-C4-C5 86°; C6-C7-C8-O9 14° | 1.6 |
| 3 | H12-N1-C2-O3 -179°; N1-C2-C4-C5 77°; C6-C7-C8-O9 12° | 1.6 |
| 4 | H12-N1-C2-O3 3°; N1-C2-C4-C5 144°; C6-C7-C8-O9 12° | 3.1 |
| 5 | H12-N1-C2-O3 -1°; N1-C2-C4-C5 87°; C6-C7-C8-O9 119° | 6.8 |

NC(=O)[C@H]1CC[C@@H](C=O)[C@H]1Cl

| conformer | shape | energy above the lowest (kJ/mol) |
| --- | --- | --- |
| 1 | H12-N1-C2-O3 8°; N1-C2-C4-C5 6°; C6-C7-C8-O9 -13° | 0.0 |
| 2 | H12-N1-C2-O3 -164°; N1-C2-C4-C5 147°; C6-C7-C8-O9 -119° | 3.0 |
| 3 | H12-N1-C2-O3 7°; N1-C2-C4-C5 12°; C6-C7-C8-O9 -124° | 3.8 |
| 4 | H12-N1-C2-O3 -155°; N1-C2-C4-C5 -142°; C6-C7-C8-O9 -12° | 4.0 |

NC(=O)[C@H]1CC[C@@H](C=O)[C@@H]1Cl

| conformer | shape | energy above the lowest (kJ/mol) |
| --- | --- | --- |
| 1 | H12-N1-C2-O3 -9°; N1-C2-C4-C5 158°; C6-C7-C8-O9 151° | 0.0 |
| 2 | H12-N1-C2-O3 -7°; N1-C2-C4-C5 180°; C6-C7-C8-O9 115° | 0.7 |
| 3 | H12-N1-C2-O3 175°; N1-C2-C4-C5 78°; C6-C7-C8-O9 -12° | 1.3 |
| 4 | H12-N1-C2-O3 -177°; N1-C2-C4-C5 85°; C6-C7-C8-O9 -110° | 5.0 |